**Computed reaction thermochemistry (isolated molecules, 298.15 K, machine-learned potential, ±0.7 kcal/mol)**

reaction: ΔH (kcal/mol); ΔG (kcal/mol)
CC(=O)N(C)COC(F)(F)F + chlorine (ClCl) → CC(=O)N(CCl)COC(F)(F)F + hydrogen chloride (Cl): -29.8; -28.4
CCc1ccc2ccc(SC)nc2c1 + chlorine (ClCl) → CCc1ccc2cc(Cl)c(SC)nc2c1 + hydrogen chloride (Cl): -28.2; -27.4
NC1COOC1 + chlorine (ClCl) → NC1COOC1Cl + hydrogen chloride (Cl): -32.1; -31.7